# Vibrations (computed, isolated molecules, harmonic)

## CCOC(=O)N1CCC(C(C)C)CC1, C11H21NO2

Frequencies (harmonic, cm-1): 22, 43, 73, 82, 115, 130, 146, 184, 217, 223, 247, 259, 285, 303, 358, 393, 396, 411, 441, 473, 488, 524, 551, 662, 782, 783, 817, 823, 843, 878, 899, 928, 955, 970, 977, 992, 1010, 1037, 1067, 1104, 1115, 1121, 1140, 1166, 1190, 1195, 1202, 1206, 1243, 1259, 1295, 1309, 1324, 1334, 1342, 1356, 1374, 1384, 1385, 1397, 1406, 1407, 1418, 1423, 1429, 1476, 1480, 1492, 1494, 1494, 1502, 1504, 1506, 1512, 1514, 1518, 1525, 1759, 2970, 2981, 2984, 3003, 3025, 3027, 3030, 3031, 3047, 3083, 3093, 3096, 3098, 3104, 3121, 3124, 3126, 3133, 3144, 3152, 3160
Zero-point energy: 829.1 kJ/mol
Entropy at 298.15 K (vibrations below 60 cm^-1 counted as 60): 514.5 J/(mol K)
Rotational constants (GHz): 1.755, 0.289, 0.268

## C[C@@H]1CCC[C@@H]1ON=O, C6H11NO2

Frequencies (harmonic, cm-1): 24, 52, 105, 166, 228, 244, 276, 327, 372, 521, 564, 634, 734, 771, 804, 875, 885, 906, 947, 975, 1004, 1040, 1058, 1075, 1131, 1185, 1217, 1230, 1260, 1298, 1307, 1333, 1337, 1357, 1380, 1394, 1417, 1484, 1496, 1504, 1511, 1520, 1692, 3022, 3037, 3054, 3060, 3074, 3089, 3100, 3112, 3115, 3118, 3129
Zero-point energy: 445.9 kJ/mol
Entropy at 298.15 K (vibrations below 60 cm^-1 counted as 60): 399.6 J/(mol K)
Rotational constants (GHz): 2.580, 1.227, 0.980

## C[C@@H]1CCC[C@H]1ON=O, C6H11NO2

Frequencies (harmonic, cm-1): 22, 42, 123, 164, 220, 232, 256, 360, 404, 422, 537, 609, 712, 771, 802, 864, 897, 920, 948, 985, 1029, 1039, 1096, 1104, 1154, 1177, 1214, 1240, 1272, 1296, 1317, 1330, 1336, 1347, 1386, 1412, 1420, 1495, 1501, 1503, 1510, 1524, 1696, 3020, 3031, 3036, 3050, 3064, 3073, 3099, 3106, 3110, 3116, 3127
Zero-point energy: 445.7 kJ/mol
Entropy at 298.15 K (vibrations below 60 cm^-1 counted as 60): 400.7 J/(mol K)
Rotational constants (GHz): 2.931, 1.063, 0.828

## CS[C@@H]1C[C@@H](S)CCC[C@@](C#N)(/C=N/O)C1, C11H18N2OS2

Frequencies (harmonic, cm-1): 43, 54, 75, 89, 98, 120, 137, 157, 163, 188, 201, 206, 222, 237, 258, 265, 300, 327, 333, 372, 410, 414, 435, 450, 469, 478, 497, 560, 622, 706, 744, 787, 812, 833, 856, 863, 899, 913, 946, 952, 961, 975, 983, 991, 1015, 1055, 1082, 1089, 1119, 1134, 1161, 1175, 1197, 1229, 1245, 1265, 1280, 1292, 1308, 1330, 1340, 1358, 1369, 1377, 1380, 1403, 1404, 1410, 1442, 1474, 1482, 1489, 1491, 1493, 1502, 1513, 1700, 2281, 2703, 3018, 3025, 3037, 3049, 3054, 3064, 3066, 3071, 3082, 3089, 3099, 3104, 3118, 3122, 3132, 3144, 3840
Zero-point energy: 736.3 kJ/mol
Entropy at 298.15 K (vibrations below 60 cm^-1 counted as 60): 567.4 J/(mol K)
Rotational constants (GHz): 0.482, 0.309, 0.249

## CS[C@@H]1C[C@@H](S)CCC[C@@](C#N)(/C=N\O)C1, C11H18N2OS2

Frequencies (harmonic, cm-1): 44, 69, 74, 93, 104, 113, 136, 151, 155, 177, 193, 206, 222, 234, 258, 283, 300, 317, 346, 388, 403, 418, 436, 464, 482, 520, 562, 600, 691, 712, 746, 774, 783, 804, 860, 878, 888, 902, 908, 940, 954, 962, 976, 996, 1024, 1038, 1086, 1102, 1126, 1131, 1150, 1165, 1192, 1234, 1255, 1276, 1296, 1301, 1317, 1336, 1350, 1354, 1367, 1381, 1382, 1386, 1392, 1402, 1407, 1475, 1485, 1488, 1492, 1494, 1500, 1510, 1699, 2284, 2698, 3025, 3032, 3037, 3047, 3053, 3059, 3066, 3071, 3073, 3081, 3096, 3112, 3123, 3134, 3147, 3173, 3841
Zero-point energy: 737.3 kJ/mol
Entropy at 298.15 K (vibrations below 60 cm^-1 counted as 60): 565.3 J/(mol K)
Rotational constants (GHz): 0.531, 0.302, 0.225

## CS[C@@H](O)[C@H](O)CCF, C5H11FO2S

Frequencies (harmonic, cm-1): 50, 74, 75, 117, 136, 159, 227, 262, 269, 304, 374, 409, 450, 515, 538, 719, 741, 781, 818, 897, 956, 982, 987, 1014, 1076, 1088, 1103, 1160, 1220, 1240, 1271, 1280, 1324, 1346, 1357, 1390, 1427, 1431, 1457, 1470, 1474, 1495, 1522, 3050, 3054, 3057, 3073, 3087, 3109, 3135, 3145, 3163, 3755, 3801
Zero-point energy: 433.2 kJ/mol
Entropy at 298.15 K (vibrations below 60 cm^-1 counted as 60): 438.2 J/(mol K)
Rotational constants (GHz): 2.968, 0.631, 0.596